Tautomers (computed, isolated molecules, 298.15 K, machine-learned potential, ±2 kJ/mol):

{"tautomer_a": "CSCOC(=O)C(N)[N+](=O)[O-]", "tautomer_b": "CSCOC(=O)C(N)=[N+]([O-])O", "delta_h_a_to_b_kj_per_mol": 23, "delta_g_a_to_b_kj_per_mol": 26}
{"tautomer_a": "CSCOC(=O)C(N)[N+](=O)[O-]", "tautomer_b": "CSCOC(O)=C(N)[N+](=O)[O-]", "delta_h_a_to_b_kj_per_mol": 61, "delta_g_a_to_b_kj_per_mol": 63}
{"tautomer_a": "CSCOC(=O)C(N)[N+](=O)[O-]", "tautomer_b": "CSCOC(O)C(=N)[N+](=O)[O-]", "delta_h_a_to_b_kj_per_mol": 91, "delta_g_a_to_b_kj_per_mol": 95}
{"tautomer_a": "CSCOC(=O)C(N)c1ccccc1", "tautomer_b": "CSCOC(O)C(=N)c1ccccc1", "delta_h_a_to_b_kj_per_mol": 62, "delta_g_a_to_b_kj_per_mol": 63}
{"tautomer_a": "CSCOC(=O)C(N)c1ccccc1", "tautomer_b": "CSCOC(O)=C(N)c1ccccc1", "delta_h_a_to_b_kj_per_mol": 86, "delta_g_a_to_b_kj_per_mol": 85}
{"tautomer_a": "N#CC(N)C(=O)OCBr", "tautomer_b": "N#CC(N)=C(O)OCBr", "delta_h_a_to_b_kj_per_mol": 51, "delta_g_a_to_b_kj_per_mol": 54}
{"tautomer_a": "N#CC(N)C(=O)OCBr", "tautomer_b": "N#CC(=N)C(O)OCBr", "delta_h_a_to_b_kj_per_mol": 67, "delta_g_a_to_b_kj_per_mol": 69}